**Bond dissociation enthalpies (calculated, isolated molecules, 298.15 K, ±0.02 eV)**

CC1CCC2OCC2N1

| bond | radicals formed | bond dissociation enthalpy (eV) |
| --- | --- | --- |
| C-C | [CH3] (methyl radical) + [CH]1CCC2OCC2N1 | 3.559 |
| C-H | [CH2]C1CCC2OCC2N1 + [H] (hydrogen atom) | 4.422 |
| C-H | C[C]1CCC2OCC2N1 + [H] (hydrogen atom) | 3.906 |
| C-H | CC1[CH]CC2OCC2N1 + [H] (hydrogen atom) | 4.295 |
| C-H | CC1C[CH]C2OCC2N1 + [H] (hydrogen atom) | 4.195 |
| C-H | CC1CC[C]2OCC2N1 + [H] (hydrogen atom) | 4.148 |
| C-H | CC1CCC2O[CH]C2N1 + [H] (hydrogen atom) | 4.164 |
| C-H | CC1CCC2OC[C]2N1 + [H] (hydrogen atom) | 4.131 |
| N-H | CC1CCC2OCC2[N]1 + [H] (hydrogen atom) | 4.061 |

CC1CCCC(Cc2[nH]nc(N=Nc3ccccc3)c2S)C1

| bond | radicals formed | bond dissociation enthalpy (eV) |
| --- | --- | --- |
| C-C | [CH3] (methyl radical) + Sc1c(N=Nc2ccccc2)n[nH]c1CC1C[CH]CCC1 | 3.897 |
| C-C | CC1C[CH]CCC1 + [CH2]c1[nH]nc(N=Nc2ccccc2)c1S | 3.324 |
| C-C | [CH2]C1CCCC(C)C1 + Sc1[c][nH]nc1N=Nc1ccccc1 | 4.937 |
| C-N | CC1CCCC(Cc2[nH]n[c]c2S)C1 + [N]=Nc1ccccc1 | 3.345 |
| C-N | CC1CCCC(Cc2[nH]nc(N=[N])c2S)C1 + [c]1ccccc1 (phenyl radical) | 3.194 |
| C-S | CC1CCCC(Cc2[c]c(N=Nc3ccccc3)n[nH]2)C1 + [SH] (sulfanyl radical) | 4.188 |
| C-H | [CH2]C1CCCC(Cc2[nH]nc(N=Nc3ccccc3)c2S)C1 + [H] (hydrogen atom) | 4.468 |
| C-H | C[C]1CCCC(Cc2[nH]nc(N=Nc3ccccc3)c2S)C1 + [H] (hydrogen atom) | 4.229 |
| C-H | CC1[CH]CCC(Cc2[nH]nc(N=Nc3ccccc3)c2S)C1 + [H] (hydrogen atom) | 4.351 |
| C-H | CC1C[CH]CC(Cc2[nH]nc(N=Nc3ccccc3)c2S)C1 + [H] (hydrogen atom) | 4.312 |
| C-H | CC1CC[CH]C(Cc2[nH]nc(N=Nc3ccccc3)c2S)C1 + [H] (hydrogen atom) | 4.329 |
| C-H | CC1CCC[C](Cc2[nH]nc(N=Nc3ccccc3)c2S)C1 + [H] (hydrogen atom) | 4.239 |
| C-H | CC1CCCC([CH]c2[nH]nc(N=Nc3ccccc3)c2S)C1 + [H] (hydrogen atom) | 3.783 |
| N-H | CC1CCCC(CC2=C(S)C(N=Nc3ccccc3)=N[N]2)C1 + [H] (hydrogen atom) | 4.227 |
| C-H | CC1CCCC(Cc2[nH]nc(N=Nc3[c]cccc3)c2S)C1 + [H] (hydrogen atom) | 5.012 |
| C-H | CC1CCCC(Cc2[nH]nc(N=Nc3c[c]ccc3)c2S)C1 + [H] (hydrogen atom) | 4.916 |
| C-H | CC1CCCC(Cc2[nH]nc(N=Nc3cc[c]cc3)c2S)C1 + [H] (hydrogen atom) | 4.941 |
| S-H | CC1CCCC(Cc2[nH]nc(N=Nc3ccccc3)c2[S])C1 + [H] (hydrogen atom) | 3.485 |
| C-H | CC1[CH]C(Cc2[nH]nc(N=Nc3ccccc3)c2S)CCC1 + [H] (hydrogen atom) | 4.350 |

CC1CCCC(NN)C1

| bond | radicals formed | bond dissociation enthalpy (eV) |
| --- | --- | --- |
| C-C | [CH3] (methyl radical) + NNC1C[CH]CCC1 | 3.868 |
| C-N | CC1C[CH]CCC1 + [NH]N | 2.942 |
| N-N | CC1CCCC([NH])C1 + [NH2] (amino radical) | 2.815 |
| C-H | [CH2]C1CCCC(NN)C1 + [H] (hydrogen atom) | 4.415 |
| C-H | C[C]1CCCC(NN)C1 + [H] (hydrogen atom) | 4.214 |
| C-H | CC1[CH]CCC(NN)C1 + [H] (hydrogen atom) | 4.314 |
| C-H | CC1C[CH]CC(NN)C1 + [H] (hydrogen atom) | 4.289 |
| C-H | CC1CC[CH]C(NN)C1 + [H] (hydrogen atom) | 4.336 |
| C-H | CC1CCC[C](NN)C1 + [H] (hydrogen atom) | 3.980 |
| N-H | CC1CCCC([N]N)C1 + [H] (hydrogen atom) | 3.460 |
| N-H | CC1CCCC(N[NH])C1 + [H] (hydrogen atom) | 3.528 |
| C-H | CC1[CH]C(NN)CCC1 + [H] (hydrogen atom) | 4.355 |